Calculated positions (Å) and forces (eV/Å, ±0.009), distorted molecules. Atoms in the order of the SMILES, hydrogens last

C=C(C)C/C(O)=C\C(F)(F)F

Energy above the relaxed shape: 4.130 eV

Positions:
C1 1.124 1.492 -2.059
C2 0.264 0.659 -1.215
C3 -1.117 0.640 -1.566
C4 0.804 -0.256 -0.233
C5 0.306 0.247 1.249
O6 0.753 1.454 1.343
C7 -0.185 -0.472 2.089
C8 -0.659 -1.902 2.033
F9 -1.250 -2.337 2.973
F10 0.435 -2.726 1.627
F11 -1.606 -2.154 0.899
H12 0.826 2.143 -2.644
H13 2.102 1.430 -1.910
H14 -1.828 0.819 -0.582
H15 -1.567 1.343 -2.346
H16 -1.553 -0.291 -1.759
H17 0.444 -1.251 -0.394
H18 1.895 -0.372 -0.194
H19 0.986 1.871 0.367
H20 -0.452 -0.121 3.027

Forces:
C1 -2.719 -7.991 8.284
C2 4.068 3.500 -4.909
C3 -5.174 2.200 2.211
C4 -0.614 -1.091 2.552
C5 5.451 2.301 -10.694
O6 0.990 4.418 -1.335
C7 -4.948 -6.515 6.670
C8 3.341 1.361 -9.642
F9 -2.411 -2.268 5.802
F10 -1.631 0.781 1.149
F11 1.702 0.873 1.610
H12 -3.380 5.758 -5.629
H13 4.147 -0.311 0.703
H14 1.709 0.106 -1.871
H15 1.334 -0.696 1.029
H16 0.064 -1.883 -0.721
H17 -0.479 -0.595 -0.149
H18 -0.247 0.632 -0.022
H19 -0.961 -1.673 3.224
H20 -0.242 1.094 1.738

O=C(CCCO)[C@@H](O)c1ccc(C(F)(F)F)cc1

Energy above the relaxed shape: 1.095 eV

Positions:
O1 1.876 -0.541 -2.132
C2 1.018 -0.006 -1.459
C3 1.294 1.204 -0.606
C4 2.220 2.195 -1.300
C5 1.484 2.966 -2.382
O6 0.782 2.109 -3.272
C7 -0.388 -0.602 -1.453
O8 -0.421 -1.736 -2.271
C9 -0.910 -0.832 0.047
C10 -1.665 -0.093 0.667
C11 -2.014 -0.383 1.980
C12 -1.502 -1.523 2.589
C13 -1.849 -1.803 4.021
F14 -3.132 -1.526 4.284
F15 -1.115 -1.055 4.860
F16 -1.640 -3.079 4.353
C17 -0.651 -2.373 1.892
C18 -0.307 -2.077 0.581
H19 1.748 0.830 0.315
H20 0.353 1.678 -0.323
H21 3.065 1.653 -1.727
H22 2.622 2.905 -0.575
H23 0.719 3.599 -1.934
H24 2.175 3.612 -2.928
H25 1.422 1.549 -3.718
H26 -1.050 0.179 -1.846
H27 0.458 -1.787 -2.675
H28 -2.077 0.783 0.183
H29 -2.689 0.263 2.523
H30 -0.267 -3.263 2.369
H31 0.336 -2.741 0.021

Forces:
O1 0.035 -0.011 -0.039
C2 -0.259 -0.120 0.209
C3 -0.006 0.019 -0.022
C4 0.025 0.014 0.006
C5 -0.010 -0.001 0.019
O6 0.005 -0.009 -0.019
C7 -0.833 0.689 1.008
O8 -0.199 0.084 0.517
C9 9.005 -8.903 -7.280
C10 -5.848 6.032 4.199
C11 -0.262 -0.503 1.362
C12 -0.574 0.846 0.019
C13 -0.040 0.076 -0.011
F14 -0.001 -0.001 0.021
F15 0.007 -0.019 0.006
F16 0.003 -0.016 -0.007
C17 0.676 -0.456 -0.845
C18 -1.622 1.792 1.048
H19 0.003 -0.007 0.000
H20 0.007 -0.001 -0.006
H21 -0.010 0.006 0.007
H22 -0.003 -0.003 -0.002
H23 0.006 -0.003 -0.006
H24 0.013 0.009 -0.006
H25 -0.012 0.008 0.007
H26 0.077 0.064 -0.227
H27 0.038 0.015 0.079
H28 -0.116 0.140 0.118
H29 0.012 -0.032 0.029
H30 -0.006 -0.021 0.052
H31 -0.108 0.315 -0.237

Cc1ccc(/N=C\C=C/Cl)cc1

Energy above the relaxed shape: 4.956 eV

Positions:
C1 -1.454 -0.020 -3.387
C2 -0.748 -0.185 -2.179
C3 -1.243 -0.735 -0.960
C4 -0.584 -1.028 0.065
C5 0.793 -0.648 0.304
N6 1.764 -0.988 1.254
C7 1.536 -0.362 2.295
C8 0.369 0.621 2.605
C9 0.178 1.040 3.948
Cl10 0.722 0.490 5.323
C11 1.512 -0.158 -1.068
C12 0.708 0.170 -2.047
H13 -1.374 -0.704 -4.182
H14 -1.193 1.084 -3.869
H15 -2.440 0.231 -3.159
H16 -2.178 -0.878 -1.048
H17 -1.026 -1.370 0.959
H18 1.948 -0.766 3.302
H19 -0.084 1.096 1.762
H20 -0.605 1.965 4.039
H21 2.566 -0.092 -1.052
H22 1.246 0.561 -3.061

Forces:
C1 -0.134 5.100 -2.330
C2 5.521 -0.213 4.614
C3 1.432 3.426 -8.877
C4 7.287 -0.268 8.574
C5 1.707 -0.136 -7.723
N6 -1.196 -0.789 -1.905
C7 -2.328 0.672 6.630
C8 2.686 -0.689 2.885
C9 -3.992 3.620 -6.944
Cl10 1.754 -1.686 3.440
C11 -2.032 -1.715 6.423
C12 -2.139 0.592 -6.458
H13 0.219 -1.123 -0.672
H14 -0.024 -2.675 0.889
H15 -2.131 -0.434 0.157
H16 -6.835 -1.578 0.060
H17 -0.944 -0.751 0.759
H18 0.320 1.036 -1.828
H19 -0.453 0.469 0.097
H20 1.900 -2.388 -0.072
H21 0.817 0.318 -0.036
H22 -1.432 -0.789 2.317

C=C[C@@H](S/C=C\Cl)[S@](C)=O

Energy above the relaxed shape: 0.270 eV

Positions:
C1 -2.120 2.276 -0.160
C2 -0.918 1.734 -0.226
C3 -0.666 0.258 -0.149
S4 0.810 -0.137 -1.121
C5 0.725 -1.868 -1.249
C6 1.520 -2.549 -2.126
Cl7 2.663 -1.799 -3.080
S8 -0.616 -0.346 1.601
C9 0.852 0.644 2.114
O10 -0.134 -1.706 1.617
H11 -3.054 1.626 -0.140
H12 -2.293 3.355 -0.147
H13 -0.040 2.391 -0.197
H14 -1.523 -0.307 -0.572
H15 -0.020 -2.355 -0.620
H16 1.411 -3.640 -2.197
H17 1.668 0.425 1.445
H18 0.620 1.713 2.123
H19 1.052 0.310 3.149

Forces:
C1 -2.299 -0.369 -0.057
C2 1.060 -0.027 0.562
C3 -0.413 -0.532 -0.705
S4 0.091 0.397 0.092
C5 0.378 -0.701 -0.943
C6 -2.113 -0.616 1.992
Cl7 0.886 0.501 -0.756
S8 0.355 2.655 0.365
C9 -0.926 0.012 0.759
O10 0.423 -2.051 -0.156
H11 1.349 0.907 -0.026
H12 0.221 -0.457 -0.015
H13 -0.264 -0.356 -0.154
H14 0.378 0.324 0.198
H15 0.408 -0.076 -0.270
H16 0.269 0.651 -0.090
H17 0.229 -0.196 -0.151
H18 -0.030 -0.180 -0.038
H19 -0.001 0.116 -0.608